Conformers (calculated, isolated molecules, atoms numbered as in the SMILES, hydrogens last, ±0.004 eV):

NCOC(=O)n1nnnc1[C@](S)(/C=N\O)C/C(=N\O)NOC(N)=O

conformer	shape	energy above the lowest (eV)
1	H25-N1-C2-O3 64°; N1-C2-O3-C4 149°; C2-O3-C4-O5 11°; O3-C4-N6-N7 -10°; N9-C10-C11-S12 -2°; hydrogen bond N1-H···O24 2.20 Å	0.000
2	H25-N1-C2-O3 62°; N1-C2-O3-C4 179°; C2-O3-C4-O5 -1°; O3-C4-N6-N7 -8°; N9-C10-C11-S12 -110°	0.061
3	H25-N1-C2-O3 63°; N1-C2-O3-C4 166°; C2-O3-C4-O5 9°; O3-C4-N6-N7 -160°; N9-C10-C11-S12 -120°; hydrogen bond N20-H···N9 2.12 Å	0.098
4	H25-N1-C2-O3 62°; N1-C2-O3-C4 177°; C2-O3-C4-O5 1°; O3-C4-N6-N7 9°; N9-C10-C11-S12 -21°; hydrogen bond N20-H···O24 2.03 Å	0.205
5	H25-N1-C2-O3 65°; N1-C2-O3-C4 -72°; C2-O3-C4-O5 -2°; O3-C4-N6-N7 25°; N9-C10-C11-S12 -15°	0.243

NCO[C@](NN)(C(=O)N[C@H]1CCCO1)c1ccccc1

conformer	shape	energy above the lowest (eV)
1	H21-N1-C2-O3 -59°; N1-C2-O3-C4 168°; C2-O3-C4-N5 -63°; O3-C4-N5-N6 -67°; C4-N5-N6-H26 154°	0.000
2	H21-N1-C2-O3 60°; N1-C2-O3-C4 172°; C2-O3-C4-N5 -67°; O3-C4-N5-N6 -64°; C4-N5-N6-H26 71°	0.005
3	H21-N1-C2-O3 78°; N1-C2-O3-C4 119°; C2-O3-C4-N5 56°; O3-C4-N5-N6 76°; C4-N5-N6-H26 -78°; hydrogen bond N9-H···N1 2.06 Å	0.009
4	H21-N1-C2-O3 -166°; N1-C2-O3-C4 127°; C2-O3-C4-N5 53°; O3-C4-N5-N6 76°; C4-N5-N6-H26 -79°; hydrogen bond N9-H···N1 2.24 Å	0.057
5	H21-N1-C2-O3 54°; N1-C2-O3-C4 59°; C2-O3-C4-N5 155°; O3-C4-N5-N6 166°; C4-N5-N6-H26 81°; hydrogen bond N1-H···O8 2.28 Å	0.061

NCO[C@H](NN)N1CN[C@H](/C=N/O)C1

conformer	shape	energy above the lowest (eV)
1	H15-N1-C2-O3 57°; N1-C2-O3-C4 -175°; C2-O3-C4-N5 -67°; O3-C4-N5-N6 -71°; C4-N5-N6-H21 91°; hydrogen bond N6-H···N7 2.26 Å	0.000
2	H15-N1-C2-O3 61°; N1-C2-O3-C4 179°; C2-O3-C4-N5 61°; O3-C4-N5-N6 49°; C4-N5-N6-H21 92°	0.006
3	H15-N1-C2-O3 60°; N1-C2-O3-C4 88°; C2-O3-C4-N5 -65°; O3-C4-N5-N6 -73°; C4-N5-N6-H21 88°; hydrogen bond N6-H···N7 2.24 Å	0.020
4	H15-N1-C2-O3 -59°; N1-C2-O3-C4 91°; C2-O3-C4-N5 -68°; O3-C4-N5-N6 173°; C4-N5-N6-H21 73°; hydrogen bond N9-H···N12 2.16 Å	0.031
5	H15-N1-C2-O3 63°; N1-C2-O3-C4 -175°; C2-O3-C4-N5 -105°; O3-C4-N5-N6 164°; C4-N5-N6-H21 148°; hydrogen bond N9-H···O3 2.27 Å	0.066

NCO[C@H]1[C@H]2CCCO[C@H]2C[C@@H](F)O[C@H]1C(=O)NC1CCOCC1

conformer	shape	energy above the lowest (eV)
1	H25-N1-C2-O3 -60°; N1-C2-O3-C4 174°; C2-O3-C4-C5 115°; O14-C15-C16-O17 -168°; C15-C16-N18-C19 174°	0.000
2	H25-N1-C2-O3 59°; N1-C2-O3-C4 -170°; C2-O3-C4-C5 167°; O14-C15-C16-O17 170°; C15-C16-N18-C19 179°	0.004
3	H25-N1-C2-O3 60°; N1-C2-O3-C4 110°; C2-O3-C4-C5 158°; O14-C15-C16-O17 172°; C15-C16-N18-C19 -180°	0.060
4	H25-N1-C2-O3 68°; N1-C2-O3-C4 -61°; C2-O3-C4-C5 171°; O14-C15-C16-O17 166°; C15-C16-N18-C19 178°; hydrogen bond N1-H···O17 2.25 Å	0.189
5	H25-N1-C2-O3 59°; N1-C2-O3-C4 -173°; C2-O3-C4-C5 169°; O14-C15-C16-O17 172°; C15-C16-N18-C19 174°	0.204

NCO[C@H]1[C@H]2CCCO[C@@H]2C[C@H](F)O[C@@H]1C(=O)NC1CCOCC1

conformer	shape	energy above the lowest (eV)
1	H25-N1-C2-O3 -93°; N1-C2-O3-C4 72°; C2-O3-C4-C5 147°; O14-C15-C16-O17 -173°; C15-C16-N18-C19 179°; hydrogen bond N1-H···O17 2.21 Å	0.000
2	H25-N1-C2-O3 63°; N1-C2-O3-C4 158°; C2-O3-C4-C5 79°; O14-C15-C16-O17 -177°; C15-C16-N18-C19 179°	0.134
3	H25-N1-C2-O3 61°; N1-C2-O3-C4 69°; C2-O3-C4-C5 135°; O14-C15-C16-O17 -174°; C15-C16-N18-C19 178°; hydrogen bond N1-H···O17 2.16 Å	0.182
4	H25-N1-C2-O3 -53°; N1-C2-O3-C4 -73°; C2-O3-C4-C5 151°; O14-C15-C16-O17 175°; C15-C16-N18-C19 180°	0.284
5	H25-N1-C2-O3 69°; N1-C2-O3-C4 -74°; C2-O3-C4-C5 144°; O14-C15-C16-O17 -148°; C15-C16-N18-C19 -172°	0.294

NCO[C@H]1CC[C@H](B(O)O)c2ccnnc21

conformer	shape	energy above the lowest (eV)
1	H17-N1-C2-O3 59°; N1-C2-O3-C4 83°; C2-O3-C4-C5 142°; C6-C7-B8-O9 -134°; C7-B8-O9-H27 3°; hydrogen bond N1-H···N15 2.25 Å	0.000
2	H17-N1-C2-O3 59°; N1-C2-O3-C4 84°; C2-O3-C4-C5 144°; C6-C7-B8-O9 -129°; C7-B8-O9-H27 2°; hydrogen bond N1-H···N15 2.25 Å	0.115
3	H17-N1-C2-O3 -83°; N1-C2-O3-C4 -64°; C2-O3-C4-C5 144°; C6-C7-B8-O9 71°; C7-B8-O9-H27 -176°	0.180
4	H17-N1-C2-O3 60°; N1-C2-O3-C4 179°; C2-O3-C4-C5 93°; C6-C7-B8-O9 -129°; C7-B8-O9-H27 1°	0.203
5	H17-N1-C2-O3 54°; N1-C2-O3-C4 180°; C2-O3-C4-C5 144°; C6-C7-B8-O9 -105°; C7-B8-O9-H27 176°	0.282